Effects of one substituent (computed, gas phase, 298.15 K, from a machine-learned potential, ±0.02 eV)

Bond dissociation enthalpy

substituent: molecule, product, bond dissociation enthalpy (eV)
methoxy: COc1ccc(SC)nc1, COc1c[c]c(SC)nc1 + [H], 4.909
cyano: CSc1ccc(C#N)cn1, CSc1[c]cc(C#N)cn1 + [H], 4.949
aminomethyl: CSc1ccc(CN)cn1, CSc1[c]cc(CN)cn1 + [H], 4.910
acetamido: CSc1ccc(NC(C)=O)cn1, CSc1[c]cc(NC(C)=O)cn1 + [H], 4.918
trifluoromethyl: CSc1ccc(C(F)(F)F)cn1, CSc1[c]cc(C(F)(F)F)cn1 + [H], 4.949
tert-butyl: CSc1ccc(C(C)(C)C)cn1, CSc1[c]cc(C(C)(C)C)cn1 + [H], 4.903
carbamoyl: CSc1ccc(C(N)=O)cn1, CSc1[c]cc(C(N)=O)cn1 + [H], 4.933
carboxy: CSc1ccc(C(=O)O)cn1, CSc1[c]cc(C(=O)O)cn1 + [H], 4.941
ethyl: CCc1ccc(SC)nc1, CCc1c[c]c(SC)nc1 + [H], 4.911
cyclopropyl: CSc1ccc(C2CC2)cn1, CSc1[c]cc(C2CC2)cn1 + [H], 4.911
hydroxy: CSc1ccc(O)cn1, CSc1[c]cc(O)cn1 + [H], 4.916
dimethylamino: CSc1ccc(N(C)C)cn1, CSc1[c]cc(N(C)C)cn1 + [H], 4.896

chloro: CC(C)CCCl, [CH2]C(C)C + [CH2]Cl, 3.847
2-oxopropyl: CC(=O)CCCC(C)C, [CH2]CC(C)=O + [CH2]C(C)C, 3.854
methylsulfonyloxy: CC(C)CCOS(C)(=O)=O, [CH2]C(C)C + [CH2]OS(C)(=O)=O, 3.947
methylthio: CSCCC(C)C, [CH2]SC + [CH2]C(C)C, 3.532
azido: CC(C)CCN=[N+]=[N-], [CH2]C(C)C + [CH2]N=[N+]=[N-], 3.536
dimethoxyphosphoryl: COP(=O)(CCC(C)C)OC, [CH2]P(=O)(OC)OC + [CH2]C(C)C, 3.897
propargyl: C#CCCCC(C)C, C#CC[CH2] + [CH2]C(C)C, 3.895
fluoro: CC(C)CCF, [CH2]C(C)C + [CH2]F, 3.955
allyl: C=CCCCC(C)C, [CH2]CC=C + [CH2]C(C)C, 3.856
formyl: CC(C)CCC=O, [CH2]C(C)C + [CH2]C=O, 3.576
peroxycarboxy: CC(C)CCC(=O)OO, [CH2]C(C)C + [CH2]C(=O)OO, 3.755
H: CCC(C)C, [CH3] + [CH2]C(C)C, 3.867

Proton affinity

substituent: molecule, product, proton affinity (eV)
methyl: CC(N)C(=O)OCCO, CC([NH3+])C(=O)OCCO, 9.594
methylsulfonyl: CS(=O)(=O)C(N)C(=O)OCCO, CS(=O)(=O)C([NH3+])C(=O)OCCO, 9.230
phenyl: NC(C(=O)OCCO)c1ccccc1, [NH3+]C(C(=O)OCCO)c1ccccc1, 9.726
carbamoyl: NC(=O)C(N)C(=O)OCCO, NC(=O)C([NH3+])C(=O)OCCO, 9.626
cyclopropyl: NC(C(=O)OCCO)C1CC1, [NH3+]C(C(=O)OCCO)C1CC1, 9.706
ethyl: CCC(N)C(=O)OCCO, CCC([NH3+])C(=O)OCCO, 9.655
nitro: NC(C(=O)OCCO)[N+](=O)[O-], [NH3+]C(C(=O)OCCO)[N+](=O)[O-], 8.817
isopropyl: CC(C)C(N)C(=O)OCCO, CC(C)C([NH3+])C(=O)OCCO, 9.696
acetamido: CC(=O)NC(N)C(=O)OCCO, CC(=O)NC([NH3+])C(=O)OCCO, 9.742
hydroxymethyl: NC(CO)C(=O)OCCO, [NH3+]C(CO)C(=O)OCCO, 9.703
methoxy: COC(N)C(=O)OCCO, COC([NH3+])C(=O)OCCO, 9.493
chloro: NC(Cl)C(=O)OCCO, [NH3+]C(Cl)C(=O)OCCO, 9.011